**Deprotonation enthalpies (calculated, isolated molecules, 298.15 K, from a machine-learned potential, ±0.6 kcal/mol)**

**C#CSC1CCCO1**

ion formed: atom, deprotonation enthalpy (kcal/mol)
[C-]#CSC1CCCO1: C, 367.0

**C#CSc1c(C(C)C)nc(N(C)NC(F)(F)F)c(OC)c1Cl**

C#CSc1c(C(C)C)nc(N(C)[N-]C(F)(F)F)c(OC)c1Cl: N, 343.1
[C-]#CSc1c(C(C)C)nc(N(C)NC(F)(F)F)c(OC)c1Cl: C, 358.6

**C#CSc1cccc(SC2CCC3CCCC3CN2)c1**

[C-]#CSc1cccc(SC2CCC3CCCC3CN2)c1: C, 357.4

**C#CSc1nnno1**

[C-]#CSc1nnno1: C, 351.8

**C#Cc1[nH]c(C#N)c2c1SC(Cc1ncn[nH]1)C2N(C)C**

C#Cc1[n-]c(C#N)c2c1SC(Cc1ncn[nH]1)C2N(C)C: N, 320.8
C#Cc1[nH]c(C#N)c2c1SC(Cc1ncn[n-]1)C2N(C)C: N, 335.2
[C-]#Cc1[nH]c(C#N)c2c1SC(Cc1ncn[nH]1)C2N(C)C: C, 353.2

**C#Cc1[nH]c(F)nc1Cl**

C#Cc1[n-]c(F)nc1Cl: N, 324.3
[C-]#Cc1[nH]c(F)nc1Cl: C, 360.1